# Calculated bond strengths (isolated molecules, 298.15 K, ±2 kJ/mol)

## FC(F)(F)CC#CCS

| bond | radicals formed | bond dissociation enthalpy (kJ/mol) |
| --- | --- | --- |
| C-F | [F] + F[C](F)CC#CCS | 534 |
| C-C | [CH2]C(F)(F)F + [C]#CCS | 526 |
| C-C | [C]#CCC(F)(F)F + [CH2]S | 492 |
| C-H | FC(F)(F)[CH]C#CCS + [H] | 382 |
| S-H | FC(F)(F)CC#CC[S] + [H] | 367 |
| C-C | F[C](F)F + [CH2]C#CCS | 366 |
| C-H | FC(F)(F)CC#C[CH]S + [H] | 350 |
| C-S | [CH2]C#CCC(F)(F)F + [SH] | 259 |

## CC(C)c1cc2cccc(N)c2[nH]1

| bond | radicals formed | bond dissociation enthalpy (kJ/mol) |
| --- | --- | --- |
| C-H | CC(C)c1[c]c2cccc(N)c2[nH]1 + [H] | 500 |
| C-H | CC(C)c1cc2[c]ccc(N)c2[nH]1 + [H] | 476 |
| C-H | CC(C)c1cc2cc[c]c(N)c2[nH]1 + [H] | 475 |
| C-H | CC(C)c1cc2c[c]cc(N)c2[nH]1 + [H] | 472 |
| C-C | C[CH]C + Nc1cccc2c[c][nH]c12 | 454 |
| C-N | CC(C)c1cc2ccc[c]c2[nH]1 + [NH2] | 432 |
| C-H | [CH2]C(C)c1cc2cccc(N)c2[nH]1 + [H] | 425 |
| N-H | CC(C)C1=Cc2cccc(N)c2[N]1 + [H] | 357 |
| N-H | CC(C)c1cc2cccc([NH])c2[nH]1 + [H] | 350 |
| C-H | C[C](C)c1cc2cccc(N)c2[nH]1 + [H] | 348 |
| C-C | [CH3] + C[CH]c1cc2cccc(N)c2[nH]1 | 309 |

## CSN1CCC(C(=O)O)C1

| bond | radicals formed | bond dissociation enthalpy (kJ/mol) |
| --- | --- | --- |
| O-H | CSN1CCC(C([O])=O)C1 + [H] | 455 |
| C-O | CSN1CCC([C]=O)C1 + [OH] | 455 |
| C-H | CSN1C[CH]C(C(=O)O)C1 + [H] | 408 |
| C-H | [CH2]SN1CCC(C(=O)O)C1 + [H] | 389 |
| C-H | CSN1[CH]CC(C(=O)O)C1 + [H] | 380 |
| C-H | CSN1[CH]C(C(=O)O)CC1 + [H] | 378 |
| C-C | CSN1C[CH]CC1 + O=[C]O | 373 |
| C-H | CSN1CC[C](C(=O)O)C1 + [H] | 372 |
| N-S | C[S] + O=C(O)C1CC[N]C1 | 243 |
| C-S | [CH3] + O=C(O)C1CCN([S])C1 | 236 |

## COCC(=O)C=CCCN

| bond | radicals formed | bond dissociation enthalpy (kJ/mol) |
| --- | --- | --- |
| C-H | COCC(=O)[C]=CCCN + [H] | 454 |
| C-H | COCC(=O)C=[C]CCN + [H] | 448 |
| C-C | [CH]=CC(=O)COC + [CH2]CN | 429 |
| N-H | COCC(=O)C=CCC[NH] + [H] | 420 |
| C-H | [CH2]OCC(=O)C=CCCN + [H] | 405 |
| C-C | COC[C]=O + [CH]=CCCN | 403 |
| C-H | COCC(=O)C=CC[CH]N + [H] | 383 |
| C-N | [CH2]CC=CC(=O)COC + [NH2] | 362 |
| C-H | CO[CH]C(=O)C=CCCN + [H] | 349 |
| C-H | COCC(=O)C=C[CH]CN + [H] | 347 |
| C-O | [CH3] + NCCC=CC(=O)C[O] | 347 |
| C-O | C[O] + [CH2]C(=O)C=CCCN | 327 |
| C-C | [CH2]OC + NCCC=C[C]=O | 326 |
| C-C | [CH2]C=CC(=O)COC + [CH2]N | 270 |

## C=Cc1cccnc1N(C)C

| bond | radicals formed | bond dissociation enthalpy (kJ/mol) |
| --- | --- | --- |
| C-H | C=Cc1c[c]cnc1N(C)C + [H] | 477 |
| C-C | [CH]=C + CN(C)c1[c]cccn1 | 468 |
| C-H | C=Cc1[c]ccnc1N(C)C + [H] | 468 |
| C-H | [CH]=Cc1cccnc1N(C)C + [H] | 465 |
| C-H | C=Cc1cc[c]nc1N(C)C + [H] | 448 |
| C-H | C=[C]c1cccnc1N(C)C + [H] | 427 |
| C-N | C=Cc1[c]nccc1 + C[N]C | 387 |
| C-H | [CH2]N(C)c1ncccc1C=C + [H] | 384 |
| C-N | C=Cc1cccnc1[N]C + [CH3] | 296 |

## C=CCOC(=O)CC(=O)OC

| bond | radicals formed | bond dissociation enthalpy (kJ/mol) |
| --- | --- | --- |
| C-H | [CH]=CCOC(=O)CC(=O)OC + [H] | 466 |
| C-H | C=[C]COC(=O)CC(=O)OC + [H] | 460 |
| C-O | C=CCOC(=O)C[C]=O + C[O] | 420 |
| C-O | C=CC[O] + COC(=O)C[C]=O | 419 |
| C-C | [CH]=C + [CH2]OC(=O)CC(=O)OC | 418 |
| C-H | [CH2]OC(=O)CC(=O)OCC=C + [H] | 417 |
| C-H | C=CCOC(=O)[CH]C(=O)OC + [H] | 401 |
| C-O | C=CCOC(=O)CC([O])=O + [CH3] | 371 |
| C-C | [CH2]C(=O)OCC=C + CO[C]=O | 366 |
| C-C | C=CCO[C]=O + [CH2]C(=O)OC | 364 |
| C-H | C=C[CH]OC(=O)CC(=O)OC + [H] | 350 |
| C-O | [CH2]C=C + COC(=O)CC([O])=O | 314 |

## CCCC(C)CS

| bond | radicals formed | bond dissociation enthalpy (kJ/mol) |
| --- | --- | --- |
| C-H | [CH2]C(CS)CCC + [H] | 424 |
| C-H | [CH2]CCC(C)CS + [H] | 424 |
| C-H | CC[CH]C(C)CS + [H] | 413 |
| C-H | C[CH]CC(C)CS + [H] | 411 |
| C-H | CCC[C](C)CS + [H] | 398 |
| C-H | CCCC(C)[CH]S + [H] | 392 |
| C-C | [CH3] + [CH2]CC(C)CS | 372 |
| C-C | [CH2]C + [CH2]C(C)CS | 370 |
| C-C | CCC[CH]CS + [CH3] | 364 |
| S-H | CCCC(C)C[S] + [H] | 362 |
| C-C | [CH2]CC + C[CH]CS | 361 |
| C-C | C[CH]CCC + [CH2]S | 342 |
| C-S | [CH2]C(C)CCC + [SH] | 314 |

## CC(=O)Oc1cccc2cc(C3CC3)[nH]c12

| bond | radicals formed | bond dissociation enthalpy (kJ/mol) |
| --- | --- | --- |
| C-C | CC(=O)Oc1cccc2c[c][nH]c12 + [CH]1CC1 | 503 |
| C-H | CC(=O)Oc1cccc2[c]c(C3CC3)[nH]c12 + [H] | 501 |
| C-H | CC(=O)Oc1[c]ccc2cc(C3CC3)[nH]c12 + [H] | 480 |
| C-H | CC(=O)Oc1cc[c]c2cc(C3CC3)[nH]c12 + [H] | 475 |
| C-H | CC(=O)Oc1c[c]cc2cc(C3CC3)[nH]c12 + [H] | 474 |
| C-H | CC(=O)Oc1cccc2cc(C3[CH]C3)[nH]c12 + [H] | 457 |
| C-O | CC([O])=O + [c]1cccc2cc(C3CC3)[nH]c12 | 424 |
| C-H | [CH2]C(=O)Oc1cccc2cc(C3CC3)[nH]c12 + [H] | 411 |
| C-H | CC(=O)Oc1cccc2cc([C]3CC3)[nH]c12 + [H] | 401 |
| C-C | [CH3] + O=[C]Oc1cccc2cc(C3CC3)[nH]c12 | 392 |
| N-H | CC(=O)Oc1cccc2c1[N]C(C1CC1)=C2 + [H] | 379 |
| C-O | C[C]=O + [O]c1cccc2cc(C3CC3)[nH]c12 | 290 |